# Calculated geometry (isolated molecules, Å, at the energy minimum)

## CC(C)(C)[C@H]1C[C@@H](OC(F)(F)F)CC[C@@H](OC(F)(F)F)CN1, C13H21F6NO2

Rotational constants (GHz): 0.323, 0.160, 0.117

43
C13H21F6NO2
C -1.18 2.38 -1.26
C 0.00 2.51 -0.31
C -0.39 3.43 0.85
C 1.17 3.15 -1.06
C 0.48 1.14 0.27
C -0.56 0.45 1.15
C -0.08 -0.87 1.75
O -0.79 -1.02 3.02
C -0.06 -0.79 4.11
F 0.96 -1.66 4.24
F -0.83 -0.91 5.18
F 0.50 0.43 4.12
C -0.37 -2.16 0.98
C 0.66 -2.56 -0.07
C 0.42 -2.04 -1.47
O -0.74 -2.70 -2.05
C -0.48 -3.59 -3.01
F 0.34 -4.57 -2.60
F 0.10 -3.03 -4.08
F -1.62 -4.13 -3.39
C 0.11 -0.55 -1.54
N 1.03 0.20 -0.70
H -2.05 1.91 -0.78
H -0.93 1.80 -2.15
H -1.50 3.37 -1.59
H 0.40 3.48 1.60
H -1.30 3.11 1.34
H -0.56 4.44 0.47
H 2.04 3.25 -0.42
H 0.88 4.15 -1.40
H 1.45 2.58 -1.95
H 1.32 1.39 0.93
H -1.50 0.29 0.62
H -0.78 1.12 1.98
H 0.99 -0.81 1.96
H -0.39 -2.94 1.74
H -1.37 -2.11 0.56
H 1.65 -2.24 0.24
H 0.69 -3.65 -0.14
H 1.29 -2.27 -2.09
H 0.12 -0.23 -2.59
H -0.92 -0.42 -1.20
H 1.77 0.62 -1.24

## CC(C)(C)[C@H]1C[C@H](OCc2cnoc2)[C@H](N)[C@H](Br)[C@@H]1NO, C14H24BrN3O3

Rotational constants (GHz): 0.360, 0.170, 0.134

45
C14H24BrN3O3
C 2.53 0.60 2.22
C 1.14 1.17 1.95
C 1.29 2.51 1.23
C 0.44 1.48 3.28
C 0.27 0.20 1.09
C 0.66 0.23 -0.40
C -0.27 -0.57 -1.29
O -1.58 -0.01 -1.34
C -1.70 1.18 -2.10
C -1.32 0.99 -3.53
C -1.74 -0.04 -4.42
N -1.23 0.10 -5.61
O -0.45 1.25 -5.56
C -0.52 1.75 -4.31
C -0.42 -2.01 -0.82
N -1.35 -2.71 -1.68
C -0.67 -2.12 0.68
Br -2.52 -1.70 1.18
C 0.31 -1.28 1.51
N 0.15 -1.48 2.94
O 0.24 -2.91 3.17
H 2.47 -0.29 2.84
H 3.13 1.34 2.75
H 3.05 0.35 1.30
H 1.95 2.45 0.36
H 1.73 3.24 1.91
H 0.33 2.90 0.90
H 1.01 2.23 3.82
H -0.56 1.87 3.10
H 0.36 0.59 3.91
H -0.76 0.55 1.16
H 0.69 1.25 -0.77
H 1.68 -0.17 -0.52
H 0.13 -0.61 -2.31
H -1.10 1.99 -1.67
H -2.74 1.46 -2.01
H -2.37 -0.89 -4.21
H 0.06 2.64 -4.13
H 0.57 -2.47 -0.96
H -2.27 -2.31 -1.56
H -1.41 -3.69 -1.41
H -0.58 -3.16 0.99
H 1.31 -1.67 1.27
H -0.82 -1.28 3.17
H 0.89 -2.96 3.87